Deprotonation enthalpies of C[Si](C)(C)c1ncn[nH]1, calculated (gas phase, 298.15 K, machine-learned potential, ±0.5 kcal/mol)

ion formed: atom; deprotonation enthalpy (kcal/mol)
C[Si](C)(C)c1ncn[n-]1: N; 342.9